Heats of reaction (computed, isolated molecules, 298.15 K, from a machine-learned potential, ±4 kJ/mol):

| reaction | type | heat of reaction (kJ/mol) | Gibbs energy of reaction (kJ/mol) |
| --- | --- | --- | --- |
| CC(C)c1ccc2ccc(O)nc2c1 + C = CCC + Cc1ccc2ccc(O)nc2c1 | exchange of groups with methane | 16 | 6 |
| CC(C)c1ccc2ccc(O)nc2c1 + ClCl = CC(C)c1ccc2cc(Cl)c(O)nc2c1 + Cl | chlorination of the aromatic ring | -111 | -109 |
| CC(C)c1ccc2ccc(S(C)(=O)=O)nc2c1 + C = CC + CCc1ccc2ccc(S(C)(=O)=O)nc2c1 | exchange of groups with methane | 16 | 11 |
| CC(C)c1ccc2ccc(S(C)(=O)=O)nc2c1 + O[N+](=O)[O-] = CC(C)c1ccc2cc([N+](=O)[O-])c(S(C)(=O)=O)nc2c1 + O | nitration of the aromatic ring with nitric acid | -83 | -75 |
| CC(C)c1ccc2ccc(S)cc2n1 + ClCl = CC(C)c1nc2cc(S)ccc2cc1Cl + Cl | chlorination of the aromatic ring | -119 | -116 |
| CC(C)c1ccc2ccc(S)cc2n1 + ClCl = CC(CCl)c1ccc2ccc(S)cc2n1 + Cl | chlorination of a saturated carbon | -123 | -119 |
| CC(C)c1ccc2ccccc2n1 + ClCl = CC(C)c1nc2ccccc2cc1Cl + Cl | chlorination of the aromatic ring | -119 | -117 |
| CC(C)c1ccc2ccccc2n1 + ClCl = CC(C)(Cl)c1ccc2ccccc2n1 + Cl | chlorination of a saturated carbon | -132 | -127 |
| CCc1ccc2ccc(-c3ccccc3)cc2n1 + C = CC + Cc1ccc2ccc(-c3ccccc3)cc2n1 | exchange of groups with methane | 10 | 5 |
| CCc1ccc2ccc(-c3ccccc3)cc2n1 + ClCl = ClCCc1ccc2ccc(-c3ccccc3)cc2n1 + Cl | chlorination of a saturated carbon | -122 | -117 |
| CCc1ccc2ccc(C(=O)O)cc2n1 + ClCl = CCc1ccc2c(Cl)cc(C(=O)O)cc2n1 + Cl | chlorination of the aromatic ring | -121 | -118 |
| CCc1ccc2ccc(C(=O)O)cc2n1 + O[N+](=O)[O-] = CCc1ccc2cc([N+](=O)[O-])c(C(=O)O)cc2n1 + O | nitration of the aromatic ring with nitric acid | -94 | -88 |